## Bond lengths and angles, computed (isolated molecules, atoms numbered as in the SMILES, hydrogens last)

### OC[C@@H]1CN[C@@H]2NCNC[C@@H](CO[C@H]3C[C@H]4CCCN[C@H]4C3)[C@@H]12

| bond | length (Å) |
| --- | --- |
| O1-C2 | 1.417 |
| C2-C3 | 1.525 |
| C3-C4 | 1.534 |
| C4-N5 | 1.464 |
| N5-C6 | 1.460 |
| C6-N7 | 1.443 |
| N7-C8 | 1.454 |
| C8-N9 | 1.455 |
| N9-C10 | 1.453 |
| C10-C11 | 1.545 |
| C11-C12 | 1.520 |
| C12-O13 | 1.413 |
| O13-C14 | 1.426 |
| C14-C15 | 1.528 |
| C15-C16 | 1.542 |
| C16-C17 | 1.527 |
| C17-C18 | 1.522 |
| C18-C19 | 1.546 |
| C19-N20 | 1.461 |
| N20-C21 | 1.459 |
| C21-C22 | 1.531 |
| C11-C23 | 1.535 |
| C23-C3 | 1.547 |
| C23-C6 | 1.548 |
| C22-C14 | 1.520 |
| C21-C16 | 1.566 |

| angle | value (degrees) |
| --- | --- |
| O1-C2-C3 | 112.9 |
| C2-C3-C4 | 110.6 |
| C2-C3-C23 | 111.3 |
| C4-C3-C23 | 103.5 |
| C3-C4-N5 | 101.5 |
| C4-N5-C6 | 104.7 |
| N5-C6-N7 | 110.1 |
| N5-C6-C23 | 102.5 |
| N7-C6-C23 | 115.6 |
| C6-N7-C8 | 113.3 |
| N7-C8-N9 | 119.5 |
| C8-N9-C10 | 116.2 |
| N9-C10-C11 | 118.2 |
| C10-C11-C12 | 108.7 |

### OC[C@@H]1CNCS[C@H]1F

| bond | length (Å) |
| --- | --- |
| O1-C2 | 1.424 |
| C2-C3 | 1.516 |
| C3-C4 | 1.525 |
| C4-N5 | 1.461 |
| N5-C6 | 1.449 |
| C6-S7 | 1.810 |
| S7-C8 | 1.794 |
| C8-F9 | 1.394 |
| C8-C3 | 1.523 |

| angle | value (degrees) |
| --- | --- |
| O1-C2-C3 | 107.6 |
| C2-C3-C4 | 111.6 |
| C2-C3-C8 | 111.3 |
| C4-C3-C8 | 111.7 |
| C3-C4-N5 | 110.9 |
| C4-N5-C6 | 111.2 |
| N5-C6-S7 | 111.1 |
| C6-S7-C8 | 97.5 |
| S7-C8-F9 | 110.5 |
| S7-C8-C3 | 113.9 |
| F9-C8-C3 | 107.7 |

### OC[C@@H]1CO[C@@H]2O[C@@H](NCC3CCC3)C[C@H]2[C@H]1OC1CCC1

| bond | length (Å) |
| --- | --- |
| O1-C2 | 1.424 |
| C2-C3 | 1.519 |
| C3-C4 | 1.533 |
| C4-O5 | 1.427 |
| O5-C6 | 1.402 |
| C6-O7 | 1.396 |
| O7-C8 | 1.467 |
| C8-N9 | 1.418 |
| N9-C10 | 1.457 |
| C10-C11 | 1.524 |
| C11-C12 | 1.551 |
| C12-C13 | 1.544 |
| C13-C14 | 1.545 |
| C8-C15 | 1.538 |
| C15-C16 | 1.513 |
| C16-C17 | 1.513 |
| C17-O18 | 1.424 |
| O18-C19 | 1.404 |
| C19-C20 | 1.544 |
| C20-C21 | 1.547 |
| C21-C22 | 1.546 |
| C17-C3 | 1.543 |
| C22-C19 | 1.529 |
| C16-C6 | 1.512 |
| C14-C11 | 1.550 |

| angle | value (degrees) |
| --- | --- |
| O1-C2-C3 | 108.2 |
| C2-C3-C4 | 110.5 |
| C2-C3-C17 | 112.4 |
| C4-C3-C17 | 111.2 |
| C3-C4-O5 | 113.3 |
| C4-O5-C6 | 107.1 |
| O5-C6-O7 | 111.0 |
| O5-C6-C16 | 111.0 |
| O7-C6-C16 | 105.3 |
| C6-O7-C8 | 108.0 |
| O7-C8-N9 | 114.1 |
| O7-C8-C15 | 105.6 |
| N9-C8-C15 | 111.8 |
| C8-N9-C10 | 118.4 |

### OC[C@@H]1CO[C@@H]2O[C@H](NCC3CCC3)C[C@@H]2[C@@H]1OC1CCC1

| bond | length (Å) |
| --- | --- |
| O1-C2 | 1.424 |
| C2-C3 | 1.526 |
| C3-C4 | 1.521 |
| C4-O5 | 1.419 |
| O5-C6 | 1.422 |
| C6-O7 | 1.379 |
| O7-C8 | 1.462 |
| C8-N9 | 1.422 |
| N9-C10 | 1.457 |
| C10-C11 | 1.523 |
| C11-C12 | 1.548 |
| C12-C13 | 1.546 |
| C13-C14 | 1.546 |
| C8-C15 | 1.537 |
| C15-C16 | 1.528 |
| C16-C17 | 1.532 |
| C17-O18 | 1.417 |
| O18-C19 | 1.405 |
| C19-C20 | 1.529 |
| C20-C21 | 1.546 |
| C21-C22 | 1.547 |
| C17-C3 | 1.530 |
| C22-C19 | 1.543 |
| C16-C6 | 1.528 |
| C14-C11 | 1.549 |

| angle | value (degrees) |
| --- | --- |
| O1-C2-C3 | 110.8 |
| C2-C3-C4 | 111.3 |
| C2-C3-C17 | 115.3 |
| C4-C3-C17 | 108.0 |
| C3-C4-O5 | 110.7 |
| C4-O5-C6 | 110.3 |
| O5-C6-O7 | 108.7 |
| O5-C6-C16 | 111.0 |
| O7-C6-C16 | 105.4 |
| C6-O7-C8 | 108.8 |
| O7-C8-N9 | 114.9 |
| O7-C8-C15 | 105.1 |
| N9-C8-C15 | 111.3 |
| C8-N9-C10 | 116.9 |

### OC[C@@H]1CO[C@@H]2O[C@H](NCC3CCC3)C[C@H]2[C@@H]1OC1CCC1

| bond | length (Å) |
| --- | --- |
| O1-C2 | 1.414 |
| C2-C3 | 1.531 |
| C3-C4 | 1.534 |
| C4-O5 | 1.425 |
| O5-C6 | 1.394 |
| C6-O7 | 1.399 |
| O7-C8 | 1.432 |
| C8-N9 | 1.445 |
| N9-C10 | 1.459 |
| C10-C11 | 1.513 |
| C11-C12 | 1.547 |
| C12-C13 | 1.546 |
| C13-C14 | 1.547 |
| C8-C15 | 1.536 |
| C15-C16 | 1.521 |
| C16-C17 | 1.515 |
| C17-O18 | 1.422 |
| O18-C19 | 1.409 |
| C19-C20 | 1.535 |
| C20-C21 | 1.545 |
| C21-C22 | 1.546 |
| C17-C3 | 1.541 |
| C22-C19 | 1.541 |
| C16-C6 | 1.515 |
| C14-C11 | 1.547 |

| angle | value (degrees) |
| --- | --- |
| O1-C2-C3 | 112.8 |
| C2-C3-C4 | 111.1 |
| C2-C3-C17 | 113.2 |
| C4-C3-C17 | 110.4 |
| C3-C4-O5 | 113.5 |
| C4-O5-C6 | 106.9 |
| O5-C6-O7 | 111.3 |
| O5-C6-C16 | 111.9 |
| O7-C6-C16 | 106.1 |
| C6-O7-C8 | 108.4 |
| O7-C8-N9 | 108.7 |
| O7-C8-C15 | 106.3 |
| N9-C8-C15 | 110.0 |
| C8-N9-C10 | 113.3 |

### OC[C@@H]1CO[C@H]2O[C@@H](NCC3CCC3)C[C@H]2[C@@H]1OC1CCC1

| bond | length (Å) |
| --- | --- |
| O1-C2 | 1.417 |
| C2-C3 | 1.525 |
| C3-C4 | 1.522 |
| C4-O5 | 1.423 |
| O5-C6 | 1.386 |
| C6-O7 | 1.419 |
| O7-C8 | 1.446 |
| C8-N9 | 1.428 |
| N9-C10 | 1.460 |
| C10-C11 | 1.516 |
| C11-C12 | 1.553 |
| C12-C13 | 1.547 |
| C13-C14 | 1.546 |
| C8-C15 | 1.541 |
| C15-C16 | 1.524 |
| C16-C17 | 1.522 |
| C17-O18 | 1.426 |
| O18-C19 | 1.411 |
| C19-C20 | 1.542 |
| C20-C21 | 1.547 |
| C21-C22 | 1.547 |
| C17-C3 | 1.529 |
| C22-C19 | 1.529 |
| C16-C6 | 1.530 |
| C14-C11 | 1.550 |

| angle | value (degrees) |
| --- | --- |
| O1-C2-C3 | 112.4 |
| C2-C3-C4 | 111.8 |
| C2-C3-C17 | 113.6 |
| C4-C3-C17 | 106.7 |
| C3-C4-O5 | 111.5 |
| C4-O5-C6 | 114.0 |
| O5-C6-O7 | 110.5 |
| O5-C6-C16 | 116.4 |
| O7-C6-C16 | 104.0 |
| C6-O7-C8 | 109.1 |
| O7-C8-N9 | 112.3 |
| O7-C8-C15 | 105.6 |
| N9-C8-C15 | 112.6 |
| C8-N9-C10 | 113.9 |